## Calculated tautomers (gas phase, 298.15 K, ±1.6 kJ/mol)

tautomer A,tautomer B,ΔH (A to B) (kJ/mol),ΔG (A to B) (kJ/mol)
COC(O)=C1CC1OC,COC(=O)C1CC1OC,-160,-158
COC(O)=C1CC1S,COC(=O)C1CC1S,-159,-157